Distorted molecules: computed forces (eV/Å, ±0.009) and positions (Å); atoms in the order of the SMILES, hydrogens last

## C=CC/N=C/c1ccc(N)cc1

Energy above the relaxed shape: 7.236 eV

atom Fx Fy Fz x y z
C1 0.974 -23.267 -8.682 -1.320 -3.540 0.962
C2 -0.956 -1.827 4.941 -0.899 -3.977 -0.304
C3 1.082 6.594 -6.196 -0.346 -3.126 -1.218
N4 -3.558 -5.253 -0.784 -0.628 -1.560 -0.888
C5 7.437 1.808 0.319 0.351 -0.883 -0.705
C6 -1.103 1.824 -0.574 0.428 0.504 -0.247
C7 0.527 -7.295 -0.354 1.612 1.291 -0.226
C8 -2.899 8.251 1.618 1.649 2.455 0.314
C9 -2.886 -14.899 -3.420 0.399 3.254 0.492
N10 -1.944 13.256 4.470 0.296 4.406 0.758
C11 4.681 4.349 1.621 -0.980 2.487 0.302
C12 -2.676 -5.898 -2.216 -0.798 1.227 0.030
H13 -1.200 19.116 6.662 -1.379 -2.772 1.249
H14 0.664 1.834 -0.685 -1.730 -4.427 1.579
H15 -0.669 0.888 1.230 -0.794 -5.035 -0.679
H16 0.969 0.203 2.066 -0.875 -3.259 -2.285
H17 -1.210 -0.804 0.860 0.764 -3.084 -1.504
H18 -2.896 0.946 0.486 1.562 -1.337 -0.895
H19 -1.009 0.395 -0.582 2.597 0.754 -0.280
H20 0.794 -0.331 0.103 2.489 3.122 0.374
H21 2.073 1.377 0.405 1.084 4.769 1.191
H22 1.180 -2.079 -1.638 -0.510 4.949 1.237
H23 0.065 -0.158 -0.411 -1.885 2.996 0.619
H24 2.561 0.973 0.763 -1.820 0.622 -0.181

## CC(=O)C(=O)CCCl

Energy above the relaxed shape: 2.336 eV

atom Fx Fy Fz x y z
C1 4.020 3.589 5.381 -2.626 -0.945 -0.243
C2 -3.980 4.731 -1.738 -1.002 -1.123 0.051
O3 2.107 -2.941 0.907 -0.565 -2.169 0.291
C4 -0.718 -2.773 0.287 -0.161 0.272 -0.073
O5 -0.771 1.013 -0.277 -0.718 1.298 -0.298
C6 1.311 2.450 -0.728 1.267 0.083 0.141
C7 2.219 -8.597 2.084 1.986 1.618 -0.024
Cl8 -0.433 0.763 0.288 3.753 1.196 0.095
H9 -1.782 -2.384 0.159 -2.866 -1.920 -0.093
H10 0.333 -2.491 -2.446 -2.927 -0.127 0.655
H11 -0.725 0.970 -2.570 -2.718 -0.475 -1.139
H12 0.037 0.274 0.044 1.665 -0.628 -0.592
H13 0.574 0.330 0.335 1.347 -0.422 1.099
H14 -1.139 3.047 3.144 1.614 2.130 0.729
H15 -1.051 2.019 -4.870 1.856 1.852 -0.956